Calculated enthalpies of isomers (isolated molecules, 298.15 K)

**C17H31NO2 (±0.013 eV)**

isomer: relative enthalpy (eV)
O=C(CC[C@@H]1CC[C@@H](CO)CC1)NC1CCCCCC1: 0.000
O=C(CC[C@@H]1CC[C@H](CO)CC1)NC1CCCCCC1: 0.092

**C8H11ClO (±0.009 eV)**

C=CC(C=C)O/C=C\CCl: 0.000
C=CC(C=C)O/C=C/CCl: 0.006

**C15H26N2O (±0.012 eV)**

O=C(NC1CCCCC1)[C@H]1CC[C@@H]2CNC[C@H]2C1: 0.000
O=C(NC1CCCCC1)[C@H]1CC[C@@H]2CNC[C@@H]2C1: 0.005
O=C(NC1CCCCC1)[C@H]1CC[C@H]2CNC[C@H]2C1: 0.031
O=C(NC1CCCCC1)[C@H]1CC[C@H]2CNC[C@@H]2C1: 0.243

**C5H6O4S (±0.02 eV)**

O=C(O)[C@H]1C[C@H](S)OC1=O: 0.000
O=C(O)C1=CCCS1(=O)=O: 1.191
CS(=O)(=O)CC#CC(=O)O: 2.490

**C14H17NO (±0.011 eV)**

C=CC(C=C)N/C=C\c1ccc(OC)cc1: 0.000
C=CC(C=C)N/C=C/c1ccc(OC)cc1: 0.010

**C14H14 (±0.03 eV)**

c1ccc(CCc2ccccc2)cc1: 0.000
1-cyclobutylnaphthalene, c1ccc2c(C3CCC3)cccc2c1: 0.588
CC#C/C=C\C=C\c1ccc(C)cc1: 2.305
C#Cc1cccc(/C=C/CC2CC2)c1: 3.118

**C13H12ClNO (±0.011 eV)**

C=C(CCl)CO/C=C\c1ccc(C#N)cc1: 0.000
C=C(CCl)CO/C=C/c1ccc(C#N)cc1: 0.030

**C14H24FN5OS (±0.014 eV)**

CC(C)(C)N1CNC[C@H](CC/C(Cc2nc(F)ns2)=N/O)C1: 0.000
CC(C)(C)N1CNC[C@H](CC/C(Cc2nc(F)ns2)=N\O)C1: 0.070